Computed tautomers (isolated molecules, 298.15 K, from a machine-learned potential, ±0.6 kcal/mol)

| tautomer A | tautomer B | ΔH (A to B) (kcal/mol) | ΔG (A to B) (kcal/mol) |
| --- | --- | --- | --- |
| CC(O)=CCc1cccc(C)c1 | CC(=O)CCc1cccc(C)c1 | -10.5 | -10.8 |
| C=C(O)CCc1cccc(C)c1 | CC(=O)CCc1cccc(C)c1 | -11.8 | -12.2 |
| CC(O)=CCc1cccc(C2CC2)c1 | CC(=O)CCc1cccc(C2CC2)c1 | -11.1 | -11.2 |
| C=C(O)CCc1cccc(C2CC2)c1 | CC(=O)CCc1cccc(C2CC2)c1 | -11.8 | -11.9 |
| CC(O)=CCc1cccc(CO)c1 | CC(=O)CCc1cccc(CO)c1 | -10.5 | -10.8 |
| C=C(O)CCc1cccc(CO)c1 | CC(=O)CCc1cccc(CO)c1 | -11.8 | -12.2 |
| CC(O)=CCc1cccc(F)c1 | CC(=O)CCc1cccc(F)c1 | -10.6 | -10.8 |
| C=C(O)CCc1cccc(F)c1 | CC(=O)CCc1cccc(F)c1 | -11.6 | -12.0 |